# Reaction energies, calculated (gas phase, 298.15 K, from a machine-learned potential, ±0.03 eV)

reaction: type; ΔH (eV); Gibbs energy of reaction (eV)
N#Cc1ccc2cccc(Cl)c2c1 + O[N+](=O)[O-] (nitric acid) ⇌ N#Cc1ccc2cccc(Cl)c2c1[N+](=O)[O-] + O (water): nitration of the aromatic ring with nitric acid; -0.681; -0.616
N#Cc1ccc2cccc(Cl)c2c1 + ClCl (chlorine) ⇌ N#Cc1cc(Cl)c2cccc(Cl)c2c1 + Cl (hydrogen chloride): chlorination of the aromatic ring; -1.204; -1.180
O=C(O)C1=CCC1 + CO (methanol) ⇌ COC(=O)C1=CCC1 + O (water): esterification with methanol; -0.210; -0.161
O=C(O)C1=CCC1 + O (water) ⇌ O=C(O)C1(O)CCC1: addition of water to the C=C bond; -0.601; -0.090
COC(=O)CNS(=O)(=O)CC1CC1 + C (methane) ⇌ CNS(=O)(=O)CC1CC1 + COC(C)=O (methyl acetate): exchange of groups with methane; 0.129; -0.013
COC(=O)CNS(=O)(=O)CC1CC1 + ClCl (chlorine) ⇌ O=C(CNS(=O)(=O)CC1CC1)OCCl + Cl (hydrogen chloride): chlorination of a saturated carbon; -1.168; -1.127
CN(C)c1cnc(C#CNNCCOCN)o1 + [H][H] (hydrogen) ⇌ CN(C)c1cnc(C=CNNCCOCN)o1: hydrogenation of the C#C bond to C=C; -2.182; -1.788
CN(C)c1cnc(C#CNNCCOCN)o1 + ClCl (chlorine) ⇌ CN(C)c1oc(C#CNNCCOCN)nc1Cl + Cl (hydrogen chloride): chlorination of the aromatic ring; -0.992; -0.991
COC(C=O)Oc1nnn[nH]1 + C#N (hydrogen cyanide) ⇌ COC(Oc1nnn[nH]1)C(O)C#N: addition of hydrogen cyanide to the carbonyl group; -0.736; -0.252
COC(C=O)Oc1nnn[nH]1 + OO (hydrogen peroxide) ⇌ COC(Oc1nnn[nH]1)C(=O)O + O (water): oxidation of the C(=O)-H group with hydrogen peroxide; -3.759; -3.695
ONc1ccnc2ncnnc12 + O[N+](=O)[O-] (nitric acid) ⇌ O=[N+]([O-])c1cnc2ncnnc2c1NO + O (water): nitration of the aromatic ring with nitric acid; -1.230; -1.137
ONc1ccnc2ncnnc12 + O[N+](=O)[O-] (nitric acid) ⇌ O=[N+]([O-])c1cc(NO)c2nncnc2n1 + O (water): nitration of the aromatic ring with nitric acid; -1.139; -1.082
NC(S)C(=O)NCCc1ccccc1 + ClCl (chlorine) ⇌ NC(S)C(=O)NCC(Cl)c1ccccc1 + Cl (hydrogen chloride): chlorination of a saturated carbon; -1.202; -1.190
NC(S)C(=O)NCCc1ccccc1 + ClCl (chlorine) ⇌ NC(S)C(=O)NCCc1cccc(Cl)c1 + Cl (hydrogen chloride): chlorination of the aromatic ring; -1.239; -1.209
COC(=O)CCc1ccc(C)cc1 + O[N+](=O)[O-] (nitric acid) ⇌ COC(=O)CCc1ccc(C)cc1[N+](=O)[O-] + O (water): nitration of the aromatic ring with nitric acid; -1.251; -1.174
COC(=O)CCc1ccc(C)cc1 + ClCl (chlorine) ⇌ Cc1ccc(CCC(=O)OCCl)cc1 + Cl (hydrogen chloride): chlorination of a saturated carbon; -1.203; -1.166
CC(CS)CC(N)=O + ClCl (chlorine) ⇌ CC(CS)C(Cl)C(N)=O + Cl (hydrogen chloride): chlorination of a saturated carbon; -1.239; -1.218
CC(CS)CC(N)=O + C (methane) ⇌ CC(C)CC(N)=O + CS (methanethiol): exchange of groups with methane; 0.197; 0.080
CCc1cccc(NC(=O)CO)c1 + O (water) ⇌ CCc1cccc(N)c1 + O=C(O)CO: hydrolysis of the C(=O)-N bond; 0.134; 0.067
CCc1cccc(NC(=O)CO)c1 + C (methane) ⇌ CC (ethane) + Cc1cccc(NC(=O)CO)c1: exchange of groups with methane; 0.117; 0.055
c1ccc(CNc2ccccc2)cc1 + ClCl (chlorine) ⇌ Clc1cccc(CNc2ccccc2)c1 + Cl (hydrogen chloride): chlorination of the aromatic ring; -1.289; -1.256
c1ccc(CNc2ccccc2)cc1 + ClCl (chlorine) ⇌ ClC(Nc1ccccc1)c1ccccc1 + Cl (hydrogen chloride): chlorination of a saturated carbon; -1.417; -1.402
[N-]=[N+]=CC1CC1 + ClCl (chlorine) ⇌ [N-]=[N+]=CC1(Cl)CC1 + Cl (hydrogen chloride): chlorination of a saturated carbon; -1.283; -1.252
[N-]=[N+]=CC1CC1 + O (water) ⇌ OCC1CC1 (hydroxymethylcyclopropane) + N#N (nitrogen): exchange of diazo nitrogen for water; -2.481; -2.435